## Geometry and vibrations (computed, gas phase, Å, at the energy minimum)

### O=C1C=CC(=O)C(C(=O)O)=C1, C7H4O4

15
C7H4O4
O 1.375 -1.612 -2.319
C 0.952 -0.813 -1.504
C 1.333 0.613 -1.557
C 0.856 1.482 -0.657
C -0.062 1.054 0.413
O -0.485 1.878 1.217
C -0.450 -0.376 0.483
C -1.388 -0.907 1.546
O -1.678 -2.071 1.585
O -1.864 -0.021 2.415
C 0.036 -1.240 -0.424
H 2.005 0.904 -2.352
H 1.110 2.533 -0.663
H -1.497 0.860 2.204
H -0.240 -2.285 -0.387

Vibrational wavenumbers, cm⁻¹: 61, 100, 144, 228, 254, 356, 361, 416, 435, 467, 557, 566, 645, 733, 746, 794, 807, 832, 866, 869, 971, 1017, 1053, 1119, 1212, 1266, 1311, 1374, 1417, 1458, 1643, 1653, 1700, 1716, 1829, 3200, 3207, 3216, 3495
Zero-point energy: 263.7 kJ/mol
Entropy at 298.15 K (vibrations below 60 cm^-1 counted as 60): 390.7 J/(mol K)
Rotational constants (GHz): 1.905, 0.931, 0.625

### COCCOC(=N)COC, C6H13NO3

23
C6H13NO3
C 2.027 0.948 -3.138
O 1.422 -0.144 -2.488
C 0.030 0.039 -2.366
C -0.551 -1.130 -1.615
O -0.133 -1.156 -0.247
C -0.804 -0.349 0.592
N -1.756 0.398 0.229
C -0.240 -0.498 1.979
O -0.941 0.351 2.847
C -0.480 0.230 4.174
H 3.092 0.742 -3.197
H 1.868 1.876 -2.582
H 1.629 1.076 -4.150
H -0.438 0.083 -3.358
H -0.196 0.972 -1.843
H -0.180 -2.060 -2.038
H -1.638 -1.096 -1.661
H -2.104 0.893 1.046
H 0.827 -0.251 1.954
H -0.331 -1.545 2.287
H 0.580 0.491 4.248
H -0.620 -0.788 4.548
H -1.061 0.918 4.780

Vibrational wavenumbers, cm⁻¹: 36, 59, 85, 87, 93, 140, 173, 230, 233, 248, 324, 359, 385, 456, 533, 581, 686, 861, 888, 898, 949, 1018, 1052, 1063, 1075, 1130, 1147, 1177, 1181, 1189, 1191, 1240, 1244, 1259, 1277, 1335, 1350, 1402, 1436, 1460, 1481, 1482, 1491, 1500, 1502, 1504, 1510, 1521, 1524, 1728, 2983, 2994, 2998, 3005, 3036, 3046, 3053, 3063, 3083, 3140, 3146, 3149, 3512
Zero-point energy: 520.2 kJ/mol
Entropy at 298.15 K (vibrations below 60 cm^-1 counted as 60): 456.7 J/(mol K)
Rotational constants (GHz): 2.852, 0.522, 0.493

### FC(F)[C@@H]1C[C@@H]2COCN[C@@H]2C1, C8H13F2NO

25
C8H13F2NO
F 0.125 -2.698 0.135
C -0.941 -2.377 0.932
F -0.724 -2.990 2.126
C -1.041 -0.888 1.112
C -1.337 -0.166 -0.217
C -0.534 1.133 -0.140
C -0.230 1.770 -1.487
O 0.641 0.961 -2.256
C 1.853 0.737 -1.546
N 1.689 0.029 -0.311
C 0.753 0.705 0.586
C 0.260 -0.254 1.667
H -1.826 -2.824 0.480
H -1.861 -0.730 1.814
H -2.401 0.010 -0.366
H -0.976 -0.756 -1.062
H -1.067 1.859 0.482
H 0.228 2.756 -1.334
H -1.135 1.903 -2.078
H 2.317 1.707 -1.329
H 2.492 0.168 -2.215
H 1.385 -0.920 -0.491
H 1.271 1.568 1.011
H 0.039 0.295 2.580
H 1.019 -0.997 1.908

Vibrational wavenumbers, cm⁻¹: 62, 84, 134, 183, 238, 252, 298, 339, 389, 410, 447, 532, 557, 602, 685, 709, 719, 786, 825, 869, 882, 909, 938, 984, 996, 1020, 1028, 1064, 1082, 1109, 1123, 1143, 1156, 1169, 1186, 1216, 1239, 1267, 1280, 1301, 1313, 1328, 1335, 1361, 1369, 1373, 1387, 1401, 1410, 1422, 1427, 1496, 1500, 1507, 1511, 1521, 2981, 2999, 3027, 3046, 3057, 3068, 3078, 3093, 3095, 3110, 3124, 3137, 3535
Zero-point energy: 563.6 kJ/mol
Entropy at 298.15 K (vibrations below 60 cm^-1 counted as 60): 414.0 J/(mol K)
Rotational constants (GHz): 1.877, 0.625, 0.593

### FC(F)[C@@H]1C[C@H]2COCN[C@@H]2C1, C8H13F2NO

25
C8H13F2NO
F -1.378 0.440 -2.740
C -1.408 1.633 -2.080
F -0.773 2.534 -2.879
C -0.707 1.526 -0.754
C 0.745 0.981 -0.895
C 0.679 -0.393 -0.248
C 1.928 -1.032 0.320
O 1.562 -2.224 1.006
C 0.632 -1.975 2.053
N -0.614 -1.374 1.634
C -0.306 -0.165 0.892
C -1.447 0.565 0.208
H -2.452 1.937 -1.999
H -0.695 2.535 -0.341
H 1.433 1.627 -0.346
H 1.072 0.959 -1.933
H 0.221 -1.102 -0.945
H 2.646 -1.324 -0.443
H 2.420 -0.338 1.015
H 1.093 -1.301 2.784
H 0.441 -2.939 2.513
H -1.111 -2.023 1.034
H 0.169 0.524 1.604
H -2.045 -0.154 -0.359
H -2.107 1.084 0.900

Vibrational wavenumbers, cm⁻¹: 43, 83, 132, 190, 227, 259, 313, 344, 378, 397, 466, 521, 526, 547, 626, 668, 700, 799, 836, 858, 923, 939, 965, 989, 1006, 1038, 1070, 1075, 1107, 1109, 1137, 1143, 1160, 1185, 1194, 1210, 1236, 1248, 1282, 1296, 1317, 1331, 1342, 1349, 1370, 1384, 1394, 1408, 1415, 1422, 1427, 1491, 1500, 1502, 1509, 1512, 2971, 2983, 3009, 3028, 3045, 3054, 3077, 3090, 3106, 3118, 3120, 3140, 3497
Zero-point energy: 563.0 kJ/mol
Entropy at 298.15 K (vibrations below 60 cm^-1 counted as 60): 416.0 J/(mol K)
Rotational constants (GHz): 2.202, 0.520, 0.481